**Proton affinities of CC(C)(C)C=CP (calculated, isolated molecules, 298.15 K, from a machine-learned potential, ±0.4 kcal/mol)**

ion formed	atom	proton affinity (kcal/mol)
CC(C)(C)C=C[PH3+]	P	210.5